Bond dissociation enthalpies (computed, isolated molecules, 298.15 K, some bonds left out, ±1.9 kJ/mol):

**CC(C)(C)N1CCCC1**

bond,radicals formed,bond dissociation enthalpy (kJ/mol)
C-N,C[C](C)C + C1CC[N]C1,310
C-C,[CH3] + C[C](C)N1CCCC1,337
C-H,CC(C)(C)N1[CH]CCC1 + [H],373
C-H,CC(C)(C)N1C[CH]CC1 + [H],407
C-H,[CH2]C(C)(C)N1CCCC1 + [H],427

**COC=CN(C)C**

bond,radicals formed,bond dissociation enthalpy (kJ/mol)
C-O,[CH3] + CN(C)C=C[O],194
C-N,C[N]C=COC + [CH3],260
C-N,[CH]=COC + C[N]C,381
C-H,[CH2]N(C)C=COC + [H],381
C-O,C[O] + [CH]=CN(C)C,403
C-H,[CH2]OC=CN(C)C + [H],406
C-H,COC=[C]N(C)C + [H],433
C-H,CO[C]=CN(C)C + [H],453

**COC(=O)CC=COO**

bond,radicals formed,bond dissociation enthalpy (kJ/mol)
O-O,COC(=O)CC=C[O] + [OH],82
C-C,CO[C]=O + [CH2]C=COO,331
C-H,COC(=O)[CH]C=COO + [H],343
C-O,[CH]=CCC(=O)OC + [O]O,351
O-H,COC(=O)CC=CO[O] + [H],367
C-O,[CH3] + [O]C(=O)CC=COO,370
C-H,[CH2]OC(=O)CC=COO + [H],417
C-C,[CH2]C(=O)OC + [CH]=COO,419
C-O,C[O] + O=[C]CC=COO,423
C-H,COC(=O)C[C]=COO + [H],461

**NCC1C=CC=CC1=O**

bond,radicals formed,bond dissociation enthalpy (kJ/mol)
C-C,[CH2]N + O=C1[CH]C=CC=C1,219
C-H,NC[C]1C=CC=CC1=O + [H],282
C-N,[NH2] + [CH2]C1C=CC=CC1=O,365
C-H,N[CH]C1C=CC=CC1=O + [H],380
N-H,[NH]CC1C=CC=CC1=O + [H],419
C-H,NCC1[C]=CC=CC1=O + [H],461
C-H,NCC1C=C[C]=CC1=O + [H],461
C-H,NCC1C=[C]C=CC1=O + [H],470
C-H,NCC1C=CC=[C]C1=O + [H],476

**CS(=O)(=O)C=[N+]=[N-]**

bond,radicals formed,bond dissociation enthalpy (kJ/mol)
C-S,C[S](=O)=O + [CH]=[N+]=[N-],282
C-S,[CH3] + [N-]=[N+]=C[S](=O)=O,301
C-H,CS(=O)(=O)[C]=[N+]=[N-] + [H],417
C-H,[CH2]S(=O)(=O)C=[N+]=[N-] + [H],431

**CC(N)O**

bond,radicals formed,bond dissociation enthalpy (kJ/mol)
C-C,[CH3] + N[CH]O,365
C-N,C[CH]O + [NH2],370
C-H,C[C](N)O + [H],392
C-O,C[CH]N + [OH],394
N-H,CC([NH])O + [H],425
C-H,[CH2]C(N)O + [H],429
O-H,CC(N)[O] + [H],442

**C=CC(=O)OCCOC**

bond,radicals formed,bond dissociation enthalpy (kJ/mol)
C-O,C=CC(=O)OCC[O] + [CH3],351
C-C,[CH2]OC(=O)C=C + [CH2]OC,357
C-O,[CH2]COC(=O)C=C + C[O],359
C-O,C=CC([O])=O + [CH2]COC,375
C-H,C=CC(=O)OC[CH]OC + [H],393
C-H,[CH2]OCCOC(=O)C=C + [H],403
C-H,C=CC(=O)O[CH]COC + [H],411
C-O,C=C[C]=O + COCC[O],416
C-C,[CH]=C + COCCO[C]=O,437
C-H,C=[C]C(=O)OCCOC + [H],470
C-H,[CH]=CC(=O)OCCOC + [H],472

**C#CCBCF**

bond,radicals formed,bond dissociation enthalpy (kJ/mol)
C-H,C#C[CH]BCF + [H],344
C-H,C#CCB[CH]F + [H],359
C-B,C#C[CH2] + [BH]CF,393
C-F,C#CCB[CH2] + [F],424
B-H,C#CC[B]CF + [H],441
C-C,[C]#C + [CH2]BCF,492
C-H,[C]#CCBCF + [H],556